**Electron affinities of radicals, calculated (isolated molecules, 298.15 K, from a machine-learned potential, ±2 kJ/mol)**

radical: anion | electron affinity (kJ/mol)
CC(C)(C)N1OC[C](C#N)C1C(N)=O: CC(C)(C)N1OC[C-](C#N)C1C(N)=O | 198.6
CC(C)(C)N1OCC(C#N)[C]1C(N)=O: CC(C)(C)N1OCC(C#N)[C-]1C(N)=O | 208.7
CC(C)(C)N1OCC(C#N)C1C([NH])=O: CC(C)(C)N1OCC(C#N)C1C([NH-])=O | 339.0
CC(C)(C)NC(OC(=O)[C]1OCCS1)n1nnnc1Cl: CC(C)(C)NC(OC(=O)[C-]1OCCS1)n1nnnc1Cl | 186.8